**Bond lengths and angles of O=C1[C@H](C(F)(F)F)CC[C@@H]1c1cccs1 (computed, gas phase, atoms numbered as in the SMILES, hydrogens last)**

bond: length (Å)
- O1=C2: 1.202
- C2-C3: 1.538
- C3-C4: 1.507
- C4-F5: 1.331
- C4-F6: 1.338
- C4-F7: 1.342
- C3-C8: 1.528
- C8-C9: 1.532
- C9-C10: 1.532
- C10-C11: 1.509
- C11:C12: 1.368
- C12:C13: 1.422
- C13:C14: 1.364
- C14:S15: 1.712
- C10-C2: 1.528
- S15:C11: 1.724

angle: value (degrees)
- O1-C2-C3: 125.5
- O1-C2-C10: 126.1
- C3-C2-C10: 108.4
- C2-C3-C4: 113.0
- C2-C3-C8: 104.5
- C4-C3-C8: 114.5
- C3-C4-F5: 112.3
- C3-C4-F6: 111.7
- C3-C4-F7: 110.6
- F5-C4-F6: 107.7
- F5-C4-F7: 107.3
- F6-C4-F7: 107.0
- C3-C8-C9: 103.1
- C8-C9-C10: 103.9